Calculated acidities (isolated molecules, 298.15 K, ±2 kJ/mol):

CC(=O)C(O)C1CCC1:

ion formed: atom | deprotonation enthalpy (kJ/mol)
- [CH2-]C(=O)C(O)C1CCC1: C | 1492.6
- CC(=O)[C-](O)C1CCC1: C | 1510.6
- CC(=O)C([O-])C1CCC1: O | 1525.4

CC(=O)C(O)C1CO1:

- [CH2-]C(=O)C(O)C1CO1: C | 1480.5
- CC(=O)[C-](O)C1CO1: C | 1484.9
- CC(=O)C([O-])C1CO1: O | 1512.2

CC(=O)C(O)CN:

- [CH2-]C(=O)C(O)CN: C | 1484.0
- CC(=O)[C-](O)CN: C | 1510.7
- CC(=O)C([O-])CN: O | 1518.2

CC(=O)C(O)F:

- CC(=O)C([O-])F: O | 1446.3
- [CH2-]C(=O)C(O)F: C | 1463.3
- CC(=O)[C-](O)F: C | 1536.8

CC(=O)C(O)Oc1ccccc1:

- [CH2-]C(=O)C(O)Oc1ccccc1: C | 1461.5
- CC(=O)[C-](O)Oc1ccccc1: C | 1508.0

CC(=O)C(O)S(C)=O:

- [CH2-]C(=O)C(O)S(C)=O: C | 1444.5
- CC(=O)[C-](O)S(C)=O: C | 1446.7
- [CH2-]S(=O)C(O)C(C)=O: C | 1508.5

CC(=O)C(O)[N+](=O)[O-]:

- CC(=O)[C-](O)[N+](=O)[O-]: C | 1387.1
- [CH2-]C(=O)C(O)[N+](=O)[O-]: C | 1423.6

CC(=O)C(O)[Si](C)(C)C:

- CC(=O)[C-](O)[Si](C)(C)C: C | 1483.8
- [CH2-]C(=O)C(O)[Si](C)(C)C: C | 1494.0
- CC(=O)C([O-])[Si](C)(C)C: O | 1517.7

CC(=O)C(O)c1ccc(C#N)cc1:

- CC(=O)[C-](O)c1ccc(C#N)cc1: C | 1402.2
- [CH2-]C(=O)C(O)c1ccc(C#N)cc1: C | 1446.7
- CC(=O)C([O-])c1ccc(C#N)cc1: O | 1463.5

CC(=O)C(O)c1ccc(C(F)(F)F)cc1:

- CC(=O)[C-](O)c1ccc(C(F)(F)F)cc1: C | 1421.1
- [CH2-]C(=O)C(O)c1ccc(C(F)(F)F)cc1: C | 1457.4
- CC(=O)C([O-])c1ccc(C(F)(F)F)cc1: O | 1475.5

CC(=O)C(O)c1ccc(C)cc1:

- CC(=O)[C-](O)c1ccc(C)cc1: C | 1467.8
- [CH2-]C(=O)C(O)c1ccc(C)cc1: C | 1486.5
- CC(=O)C([O-])c1ccc(C)cc1: O | 1508.4

CC(=O)C(O)c1ccc(N)cc1:

- CC(=O)[C-](O)c1ccc(N)cc1: C | 1480.6
- [CH2-]C(=O)C(O)c1ccc(N)cc1: C | 1493.7
- CC(=O)C(O)c1ccc([NH-])cc1: N | 1504.2
- CC(=O)C([O-])c1ccc(N)cc1: O | 1514.6